**Enthalpies of homolysis, calculated (gas phase, 298.15 K, machine-learned potential, ±1.8 kJ/mol)**

CCCC=CCF:

bond: radicals formed | enthalpy of homolysis (kJ/mol)
C-H: CCCC=[C]CF + [H] | 461.6
C-H: CCC[C]=CCF + [H] | 452.8
C-C: [CH]=CCCC + [CH2]F | 428.9
C-C: [CH2]CC + [CH]=CCF | 424.9
C-H: [CH2]CCC=CCF + [H] | 424.0
C-H: C[CH]CC=CCF + [H] | 413.9
C-F: [CH2]C=CCCC + [F] | 407.9
C-C: [CH3] + [CH2]CC=CCF | 375.8
C-H: CC[CH]C=CCF + [H] | 358.1
C-H: CCCC=C[CH]F + [H] | 354.1
C-C: [CH2]C + [CH2]C=CCF | 311.4

CCCC=CCN:

C-H: CCCC=[C]CN + [H] | 453.4
C-H: CCC[C]=CCN + [H] | 452.9
C-H: [CH2]CCC=CCN + [H] | 424.3
C-C: [CH2]CC + [CH]=CCN | 421.8
N-H: CCCC=CC[NH] + [H] | 420.0
C-H: C[CH]CC=CCN + [H] | 414.1
C-C: [CH]=CCCC + [CH2]N | 391.4
C-C: [CH3] + [CH2]CC=CCN | 375.2
C-H: CC[CH]C=CCN + [H] | 357.2
C-H: CCCC=C[CH]N + [H] | 328.1
C-C: [CH2]C + [CH2]C=CCN | 310.3
C-N: [CH2]C=CCCC + [NH2] | 296.4

CCCC=CF:

C-F: [CH]=CCCC + [F] | 519.5
C-H: CCCC=[C]F + [H] | 472.7
C-H: CCC[C]=CF + [H] | 466.1
C-C: [CH2]CC + [CH]=CF | 436.7
C-H: [CH2]CCC=CF + [H] | 424.8
C-H: C[CH]CC=CF + [H] | 414.4
C-C: [CH3] + [CH2]CC=CF | 376.2
C-H: CC[CH]C=CF + [H] | 362.9
C-C: [CH2]C + [CH2]C=CF | 310.5

CCCC=CN:

C-H: CCC[C]=CN + [H] | 460.0
C-H: CCCC=[C]N + [H] | 446.6
C-N: [CH]=CCCC + [NH2] | 424.8
C-C: [CH2]CC + [CH]=CN | 424.1
C-H: [CH2]CCC=CN + [H] | 422.9
C-H: C[CH]CC=CN + [H] | 414.0
C-C: [CH3] + [CH2]CC=CN | 376.6
N-H: CCCC=C[NH] + [H] | 360.8
C-H: CC[CH]C=CN + [H] | 350.7
C-C: [CH2]C + [CH2]C=CN | 296.6

CCCC=CN[N+](=O)[O-]:

C-H: CCC[C]=CN[N+](=O)[O-] + [H] | 459.4
C-H: CCCC=[C]N[N+](=O)[O-] + [H] | 455.5
C-N: [CH]=CCCC + [NH][N+](=O)[O-] | 432.3
C-C: [CH2]CC + [CH]=CN[N+](=O)[O-] | 429.9
C-H: [CH2]CCC=CN[N+](=O)[O-] + [H] | 425.2
C-H: C[CH]CC=CN[N+](=O)[O-] + [H] | 415.2
C-C: [CH3] + [CH2]CC=CN[N+](=O)[O-] | 376.8
N-H: CCCC=C[N][N+](=O)[O-] + [H] | 360.1
C-H: CC[CH]C=CN[N+](=O)[O-] + [H] | 348.5
C-C: [CH2]C + [CH2]C=CN[N+](=O)[O-] | 301.1
N-N: CCCC=C[NH] + O=[N+][O-] | 140.0

CCCC=CO[N+](=O)[O-]:

C-H: CCCC=[C]O[N+](=O)[O-] + [H] | 462.6
C-H: CCC[C]=CO[N+](=O)[O-] + [H] | 462.5
C-C: [CH2]CC + [CH]=CO[N+](=O)[O-] | 437.4
C-H: [CH2]CCC=CO[N+](=O)[O-] + [H] | 425.0
C-H: C[CH]CC=CO[N+](=O)[O-] + [H] | 414.5
C-O: [CH]=CCCC + [O][N+](=O)[O-] | 390.3
C-C: [CH3] + [CH2]CC=CO[N+](=O)[O-] | 377.4
C-H: CC[CH]C=CO[N+](=O)[O-] + [H] | 356.5
C-C: [CH2]C + [CH2]C=CO[N+](=O)[O-] | 308.3
N-O: CCCC=C[O] + O=[N+][O-] | 57.0

CCCC=CSC:

C-H: CCC[C]=CSC + [H] | 449.6
C-H: CCCC=[C]SC + [H] | 432.4
C-H: [CH2]CCC=CSC + [H] | 426.0
C-C: [CH2]CC + [CH]=CSC | 424.1
C-H: C[CH]CC=CSC + [H] | 413.3
C-H: [CH2]SC=CCCC + [H] | 392.0
C-C: [CH3] + [CH2]CC=CSC | 376.1
C-S: [CH]=CCCC + C[S] | 357.1
C-H: CC[CH]C=CSC + [H] | 347.7
C-C: [CH2]C + [CH2]C=CSC | 298.0
C-S: CCCC=C[S] + [CH3] | 276.9

CCCC=C[N+](=O)[O-]:

C-H: CCCC=[C][N+](=O)[O-] + [H] | 488.0
C-H: CCC[C]=C[N+](=O)[O-] + [H] | 456.6
C-C: [CH2]CC + [CH]=C[N+](=O)[O-] | 438.9
C-H: [CH2]CCC=C[N+](=O)[O-] + [H] | 425.3
C-H: C[CH]CC=C[N+](=O)[O-] + [H] | 415.1
C-C: [CH3] + [CH2]CC=C[N+](=O)[O-] | 377.5
C-H: CC[CH]C=C[N+](=O)[O-] + [H] | 352.1
C-C: [CH2]C + [CH2]C=C[N+](=O)[O-] | 308.6
C-N: [CH]=CCCC + O=[N+][O-] | 304.1